Reaction energies (computed, gas phase, 298.15 K, from a machine-learned potential, ±3 kJ/mol):

reaction	ΔH (kJ/mol)	Gibbs energy of reaction (kJ/mol)	log10 K
C=C(COC=CCO)c1ccc(C#N)cc1 + hydrogen bromide (Br) ⇌ C=C(COCC(Br)CO)c1ccc(C#N)cc1	-64.1	-17.5	3.1
C=C(COC=CCO)c1ccc(C#N)cc1 + chlorine (ClCl) ⇌ C=C(c1ccc(C#N)cc1)C(Cl)OC=CCO + hydrogen chloride (Cl)	-119.8	-118.3	20.7
CCCCc1cccc(Br)c1 + chlorine (ClCl) ⇌ CCCCc1cccc(Br)c1Cl + hydrogen chloride (Cl)	-114.8	-111.2	19.5
CCCCc1cccc(Br)c1 + chlorine (ClCl) ⇌ CCCCc1cc(Cl)cc(Br)c1 + hydrogen chloride (Cl)	-121.4	-118.7	20.8
CC(CO)S(C)=O + chlorine (ClCl) ⇌ CC(C(O)Cl)S(C)=O + hydrogen chloride (Cl)	-141.2	-137.4	24.1
CC(CO)S(C)=O ⇌ CC(C=O)S(C)=O + hydrogen ([H][H])	89.5	49.6	-8.7